Calculated bond dissociation enthalpies (gas phase, 298.15 K, ±2 kJ/mol):

CN(C)C1CCC(=O)C(C(N)=O)C1:

bond	radicals formed	bond dissociation enthalpy (kJ/mol)
C-N	[CH3] (methyl radical) + C[N]C1CCC(=O)C(C(N)=O)C1	325
C-N	C[N]C + NC(=O)C1C[CH]CCC1=O	333
C-C	CN(C)C1C[CH]C(=O)CC1 + N[C]=O	340
C-H	CN(C)C1CCC(=O)[C](C(N)=O)C1 + [H] (hydrogen atom)	362
C-H	CN(C)C1C[CH]C(=O)C(C(N)=O)C1 + [H] (hydrogen atom)	379
C-H	CN(C)[C]1CCC(=O)C(C(N)=O)C1 + [H] (hydrogen atom)	387
C-H	[CH2]N(C)C1CCC(=O)C(C(N)=O)C1 + [H] (hydrogen atom)	393
C-H	CN(C)C1[CH]CC(=O)C(C(N)=O)C1 + [H] (hydrogen atom)	413
C-H	CN(C)C1[CH]C(C(N)=O)C(=O)CC1 + [H] (hydrogen atom)	415
C-N	CN(C)C1CCC(=O)C([C]=O)C1 + [NH2] (amino radical)	430
N-H	CN(C)C1CCC(=O)C(C([NH])=O)C1 + [H] (hydrogen atom)	481

CC(=O)COC(=O)CC=O:

bond	radicals formed	bond dissociation enthalpy (kJ/mol)
C-C	[CH2]C(=O)OCC(C)=O + [CH]=O (formyl radical)	327
C-C	C[C]=O (acetyl radical) + [CH2]OC(=O)CC=O	345
C-O	[CH2]C(C)=O + [O]C(=O)CC=O	352
C-C	[CH3] (methyl radical) + O=[C]COC(=O)CC=O	360
C-C	CC(=O)CO[C]=O + [CH2]C=O	361
C-H	CC(=O)COC(=O)C[C]=O + [H] (hydrogen atom)	377
C-H	CC(=O)[CH]OC(=O)CC=O + [H] (hydrogen atom)	381
C-H	CC(=O)COC(=O)[CH]C=O + [H] (hydrogen atom)	382
C-H	[CH2]C(=O)COC(=O)CC=O + [H] (hydrogen atom)	405
C-O	CC(=O)C[O] + O=[C]CC=O	417

C=C(C)CC(=O)C(=O)CC(F)(F)F:

bond	radicals formed	bond dissociation enthalpy (kJ/mol)
C-C	[CH2]C(=C)C + O=[C]C(=O)CC(F)(F)F	304
C-C	C=C(C)C[C]=O + O=[C]CC(F)(F)F	309
C-H	C=C(C)[CH]C(=O)C(=O)CC(F)(F)F + [H] (hydrogen atom)	339
C-C	C=C(C)CC(=O)[C]=O + [CH2]C(F)(F)F	345
C-H	[CH2]C(=C)CC(=O)C(=O)CC(F)(F)F + [H] (hydrogen atom)	373
C-C	[CH2]C(=O)C(=O)CC(=C)C + F[C](F)F	378
C-C	C=[C]C + [CH2]C(=O)C(=O)CC(F)(F)F	383
C-H	C=C(C)CC(=O)C(=O)[CH]C(F)(F)F + [H] (hydrogen atom)	409
C-C	C=[C]CC(=O)C(=O)CC(F)(F)F + [CH3] (methyl radical)	424
C-H	[CH]=C(C)CC(=O)C(=O)CC(F)(F)F + [H] (hydrogen atom)	470
C-F	C=C(C)CC(=O)C(=O)C[C](F)F + [F] (fluorine atom)	529

NCCC=Cc1cccc(CN)c1:

bond	radicals formed	bond dissociation enthalpy (kJ/mol)
C-C	[CH2]N + [CH2]C=Cc1cccc(CN)c1	267
C-N	[CH2]c1cccc(C=CCCN)c1 + [NH2] (amino radical)	307
C-H	N[CH]c1cccc(C=CCCN)c1 + [H] (hydrogen atom)	335
C-H	NC[CH]C=Cc1cccc(CN)c1 + [H] (hydrogen atom)	341
C-N	[NH2] (amino radical) + [CH2]CC=Cc1cccc(CN)c1	362
C-H	N[CH]CC=Cc1cccc(CN)c1 + [H] (hydrogen atom)	383
C-C	NCCC=Cc1c[c]ccc1 + [CH2]N	398
N-H	[NH]CCC=Cc1cccc(CN)c1 + [H] (hydrogen atom)	419
N-H	[NH]Cc1cccc(C=CCCN)c1 + [H] (hydrogen atom)	421
C-C	[CH2]CN + [CH]=Cc1cccc(CN)c1	430
C-H	NCCC=[C]c1cccc(CN)c1 + [H] (hydrogen atom)	436
C-H	NCC[C]=Cc1cccc(CN)c1 + [H] (hydrogen atom)	451
C-H	NCCC=Cc1[c]c(CN)ccc1 + [H] (hydrogen atom)	466
C-H	NCCC=Cc1[c]ccc(CN)c1 + [H] (hydrogen atom)	470
C-H	NCCC=Cc1c[c]cc(CN)c1 + [H] (hydrogen atom)	470
C-H	NCCC=Cc1cc[c]c(CN)c1 + [H] (hydrogen atom)	472
C-C	[CH]=CCCN + NCc1c[c]ccc1	488